**Tautomeric equilibria (calculated, isolated molecules, 298.15 K, ±1.4 to 4 kJ/mol)**

tautomer A	tautomer B	ΔH (A to B) (kJ/mol)	ΔG (A to B) (kJ/mol)	B at equilibrium (%)
N#Cc1cn[nH]c(=NS(=O)(=O)c2nnns2)c1	N#Cc1cnnc(NS(=O)(=O)c2nnns2)c1	11.7	10.8	1
N#Cc1co[nH]c1=N	N#Cc1conc1N	-85.9	-86.2	>99
N#Cc1[nH]ncc1N	N#Cc1n[nH]cc1N	-0.8	-0.5	55
N#Cc1nc([N+](=O)[O-])nc(=NOCB(O)OC=O)[nH]1	N#Cc1nc(NOCB(O)OC=O)nc([N+](=O)[O-])n1	-35.0	-33.2	>99
N#Cc1nc([N+](=O)[O-])[nH]c(=NOCB(O)OC=O)n1	N#Cc1nc(NOCB(O)OC=O)nc([N+](=O)[O-])n1	-31.4	-31.3	>99
N#Cc1nc(=NOCB(O)OC=O)nc([N+](=O)[O-])[nH]1	N#Cc1nc(NOCB(O)OC=O)nc([N+](=O)[O-])n1	-47.7	-44.0	>99
N#Cc1nc(O)nc(=NOCCO)[nH]1	N#Cc1nc(O)nc(NOCCO)n1	-41.0	-38.4	>99
N#Cc1nc(NOCCO)[nH]c(=O)n1	N#Cc1nc(O)nc(NOCCO)n1	-3.2	-1.1	61
N#Cc1nc(=NOCCO)[nH]c(=O)[nH]1	N#Cc1nc(O)nc(NOCCO)n1	13.5	17.3	<1
N#Cc1nc(=O)nc(NOCCO)[nH]1	N#Cc1nc(O)nc(NOCCO)n1	-40.7	-38.7	>99
N#Cc1nc(OC(F)(F)F)nc(C(=N)O)c1C#N	N#Cc1nc(OC(F)(F)F)nc(C(N)=O)c1C#N	-51.6	-53.1	>99
N#Cc1ncc(N(C=O)C(O)=CF)cn1	N#Cc1ncc(N(C=O)C(=O)CF)cn1	-64.7	-65.7	>99
N#Cc1ncc(=N)[nH]n1	N#Cc1ncc(N)nn1	-34.8	-35.1	>99
N#Cc1ncc[nH]c1=N	N#Cc1nccnc1N	-68.7	-69.1	>99
N#CC1=NC=NC(=Cc2ccn(C(=O)N=c3cc(Cl)cc[nH]3)c2)N1	N#Cc1ncnc(Cc2ccn(C(=O)Nc3cc(Cl)ccn3)c2)n1	-70.3	-72.2	>99
N#CC1=NC(=Cc2ccn(C(=O)Nc3cc(Cl)ccn3)c2)N=CN1	N#Cc1ncnc(Cc2ccn(C(=O)Nc3cc(Cl)ccn3)c2)n1	-52.9	-49.5	>99
N#CC1=NC(=Cc2ccn(C(=O)N=c3cc(Cl)cc[nH]3)c2)NC=N1	N#Cc1ncnc(Cc2ccn(C(=O)Nc3cc(Cl)ccn3)c2)n1	-59.9	-62.3	>99
N#CC1=NC(=Cc2ccn(C(=O)N=c3cc(Cl)cc[nH]3)c2)N=CN1	N#Cc1ncnc(Cc2ccn(C(=O)Nc3cc(Cl)ccn3)c2)n1	-66.9	-68.2	>99
N#Cc1n[nH]nc1B(O)OB(O)O	N#Cc1nn[nH]c1B(O)OB(O)O	-4.3	-4.3	85
N#Cc1[nH]nnc1B(O)OB(O)O	N#Cc1nn[nH]c1B(O)OB(O)O	-33.9	-35.7	>99
N#Cc1nnn[nH]1	N#Cc1nn[nH]n1	-12.5	-12.0	>99